Enthalpies of isomers (computed, isolated molecules, 298.15 K):

C9H13BClN3O5S2 (±0.3 kcal/mol)

{"isomer": "CS[C@@H](B(O)OCO/C=N\\O)c1nc(NC(C)=O)c(Cl)s1", "relative_enthalpy_kcal_per_mol": 0.0}
{"isomer": "CS[C@@H](B(O)OCO/C=N/O)c1nc(NC(C)=O)c(Cl)s1", "relative_enthalpy_kcal_per_mol": 2.7}

C8H11NO2 (±0.2 kcal/mol)

{"isomer": "C=CC[C@@](O)(C#N)C[C@H]1CO1", "relative_enthalpy_kcal_per_mol": 0.0}
{"isomer": "C=CC[C@@](O)(C#N)C[C@@H]1CO1", "relative_enthalpy_kcal_per_mol": 1.1}

C12H15NOS3 (±0.3 kcal/mol)

{"isomer": "c1ccc(CO[C@@H]2SCS[C@H]3NCS[C@@H]32)cc1", "relative_enthalpy_kcal_per_mol": 0.0}
{"isomer": "c1ccc(CO[C@@H]2SCS[C@@H]3NCS[C@H]23)cc1", "relative_enthalpy_kcal_per_mol": 1.3}
{"isomer": "c1ccc(CO[C@@H]2SCS[C@@H]3NCS[C@@H]23)cc1", "relative_enthalpy_kcal_per_mol": 1.7}
{"isomer": "c1ccc(CO[C@@H]2SCS[C@H]3NCS[C@H]32)cc1", "relative_enthalpy_kcal_per_mol": 3.9}

C8H13NS (±0.2 kcal/mol)

{"isomer": "C1C[C@@H]2[C@H]3SCC[C@@]23CN1", "relative_enthalpy_kcal_per_mol": 0.0}
{"isomer": "C1C[C@@H]2[C@@H]3SCC[C@]23CN1", "relative_enthalpy_kcal_per_mol": 32.9}

C7H8O2 (±0.19 kcal/mol)

{"isomer": "C#CC/C(O)=C/[C@@H]1CO1", "relative_enthalpy_kcal_per_mol": 0.0}
{"isomer": "C#CC/C(O)=C\\[C@@H]1CO1", "relative_enthalpy_kcal_per_mol": 5.9}

C15H14FN (±0.3 kcal/mol)

{"isomer": "Fc1ccc(C/N=C/Cc2ccccc2)cc1", "relative_enthalpy_kcal_per_mol": 0.0}
{"isomer": "Fc1ccc(C/N=C\\Cc2ccccc2)cc1", "relative_enthalpy_kcal_per_mol": 2.8}

C5H13NO3 (±0.4 kcal/mol)

{"isomer": "NC[C@@H](O)[C@H](O)CCO", "relative_enthalpy_kcal_per_mol": 0.0}
{"isomer": "NCC[C@@H](O)[C@H](O)CO", "relative_enthalpy_kcal_per_mol": 0.2}
{"isomer": "CO[C@@](O)(CN)CCO", "relative_enthalpy_kcal_per_mol": 2.3}
{"isomer": "CN(C)[C@@H](O)[C@@H](O)CO", "relative_enthalpy_kcal_per_mol": 8.2}
{"isomer": "NCCOCOCCO", "relative_enthalpy_kcal_per_mol": 18.4}
{"isomer": "COC(CN)(CO)OC", "relative_enthalpy_kcal_per_mol": 18.8}
{"isomer": "COC(CN)(OC)OC", "relative_enthalpy_kcal_per_mol": 20.1}
{"isomer": "COCC(N)(OC)OC", "relative_enthalpy_kcal_per_mol": 23.3}
{"isomer": "COCCOCOCN", "relative_enthalpy_kcal_per_mol": 26.7}

C4H10BBrO4 (±0.5 kcal/mol)

{"isomer": "COC(Br)(CB(O)O)OC", "relative_enthalpy_kcal_per_mol": 0.0}
{"isomer": "COC(CBr)(OC)B(O)O", "relative_enthalpy_kcal_per_mol": 13.3}